Computed electron affinities of radicals (gas phase, 298.15 K, ±1.9 kJ/mol)

radical: anion; electron affinity (kJ/mol)
[CH2]C(=O)NCSC(C)=O: [CH2-]C(=O)NCSC(C)=O; 176.9
C=CC[CH]C(=O)SC: C=CC[CH-]C(=O)SC; 199.0
C#CC[CH]C(=O)SC: C#CC[CH-]C(=O)SC; 207.3
C#CCSC(=O)[CH]CC: C#CCSC(=O)[CH-]CC; 209.3
[CH2]C(=O)SCCC=C: C=CCCSC([CH2-])=O; 212.6
[CH2]C(=O)SCC=C: C=CCSC([CH2-])=O; 214.9
CC#C[CH]C(=O)SCN: CC#C[CH-]C(=O)SCN; 217.0
C#CCCSC([CH2])=O: C#CCCSC([CH2-])=O; 221.7
C#CCSC([CH2])=O: C#CCSC([CH2-])=O; 225.7
C#C[CH]C(=O)SCCC: C#C[CH-]C(=O)SCCC; 226.8
[CH2]C(=O)SCNC(C)=O: [CH2-]C(=O)SCNC(C)=O; 247.4
[CH2]C(=O)SCBr: [CH2-]C(=O)SCBr; 249.2
[CH2]C(=O)SCB(O)O: [CH2-]C(=O)SCB(O)O; 250.7
[C]#CCCSC(C)=O: [C-]#CCCSC(C)=O; 294.6
[C]#CCCC(=O)SC: [C-]#CCCC(=O)SC; 296.7
CC(=O)SCB([O])O: CC(=O)SCB([O-])O; 297.1
CC(=O)[N]CSC(C)=O: CC(=O)[N-]CSC(C)=O; 302.6
[C]#CCC(=O)SCCC: [C-]#CCC(=O)SCCC; 315.3
[C]#CCSC(=O)CCC: [C-]#CCSC(=O)CCC; 317.9
[C]#CCSC(C)=O: [C-]#CCSC(C)=O; 318.6